Calculated geometry (gas phase, Å, at the energy minimum)

29
C13H8F3NO4
H -0.913 -1.772 -1.726
C 0.030 -0.741 -0.079
F -2.747 -4.747 3.326
C 2.073 3.535 -1.115
H -0.826 -4.036 1.794
C 1.655 3.394 -2.450
C 1.019 1.401 -0.529
H -0.372 0.024 -3.339
C 0.703 0.356 0.374
H 1.897 4.163 -3.168
C -1.473 -2.138 1.068
C -2.844 -3.784 2.399
H 2.642 4.394 -0.795
O -2.427 -1.660 0.531
C -0.076 0.109 -2.303
H -1.066 -2.822 3.040
C 1.747 2.575 -0.195
O 1.469 2.457 2.096
H 0.979 0.415 1.414
C -1.475 -3.223 2.114
F -3.680 -2.862 2.870
O -0.186 -1.772 0.834
C 0.946 2.283 -2.826
N 2.193 2.826 1.181
C -0.376 -0.889 -1.418
F -3.396 -4.331 1.316
O 3.253 3.415 1.327
H 0.623 2.160 -3.850
C 0.627 1.270 -1.891
SMILES: O=C(CC(F)(F)F)Oc1ccc2cccc([N+](=O)[O-])c2c1

10
C6H3N
H 2.608 -3.767 -0.039
C 1.986 -2.908 -0.084
H -0.861 1.917 -1.200
C 0.472 -0.822 -0.192
C -0.241 0.151 -0.245
C -1.018 2.175 0.864
C 1.279 -1.930 -0.135
H -2.152 1.003 -0.436
C -1.114 1.319 -0.324
N -0.958 2.861 1.790
SMILES: C#CC#CCC#N

39
C16H20N2O
C -0.556 4.557 -0.386
H -0.878 3.711 1.578
C -0.207 3.581 0.727
C 0.726 -2.004 2.443
C 0.841 -1.698 0.079
C -1.621 2.609 -1.767
H 2.685 -5.020 -1.294
C -0.300 2.135 0.275
H -2.590 2.496 -2.259
H 2.162 -5.953 1.002
C 1.553 -3.803 0.606
N 0.466 -0.427 0.122
H -2.227 5.951 -0.893
H -0.878 2.143 -2.419
C 1.424 -5.347 0.486
H 0.090 -0.197 3.458
H -1.010 4.568 -2.545
C -1.281 4.074 -1.621
H 2.627 -3.616 0.480
H 0.162 5.349 -0.543
C 0.965 -3.740 -0.777
H 0.524 1.891 -0.397
H -2.437 2.185 0.207
H 0.803 3.774 1.087
H -0.111 -3.947 -0.686
H 0.631 -1.971 -1.924
C 0.213 0.059 1.336
C 1.626 -5.106 -1.058
O -0.174 1.345 1.465
H -1.723 0.796 -0.607
H -2.730 4.456 0.017
H 1.132 -5.779 -1.754
H 0.829 -2.593 3.345
N 1.155 -2.340 -1.143
C 0.978 -2.551 1.198
C -1.997 4.932 -0.620
C -1.613 1.865 -0.435
C 0.320 -0.676 2.519
H 0.420 -5.711 0.697
SMILES: c1cc2c(nc1O[C@H]1CC[C@H]3C[C@H]3C1)N[C@H]1CC[C@H]21

39
C16H20N2O
C -0.677 0.641 -3.563
H 1.296 -3.376 5.228
C 1.969 -1.109 3.252
C -1.933 2.560 -2.278
C -0.322 -3.007 1.107
H -2.671 2.155 -2.962
H -2.443 4.447 -3.267
H 0.514 2.174 -4.612
H -1.665 0.258 -3.823
C -0.483 2.064 -4.185
C 1.789 -2.835 4.426
C -0.404 -1.203 -0.468
H -2.358 0.970 -0.856
H 3.330 -1.250 5.058
H 0.473 0.828 -1.735
H 2.794 -1.558 2.681
H 0.046 -0.066 -3.968
H -1.204 2.212 -4.990
H -0.990 1.986 -0.401
N 1.336 -0.071 2.444
H 2.578 -3.443 3.989
O -0.799 -0.779 -1.686
H -1.262 -3.128 -0.842
H 1.619 -0.871 5.416
N 0.261 -0.364 0.325
C 2.300 -1.377 4.736
H -0.564 -4.021 1.397
H 0.087 -1.681 3.956
C -0.714 3.007 -3.032
C -0.552 0.593 -2.022
C 0.394 -2.175 1.947
H 0.149 3.042 -2.373
C -0.720 -2.522 -0.134
H 1.924 0.628 2.015
C -1.728 4.022 -2.576
C 0.885 -2.148 3.364
H -1.377 4.705 -1.816
C 0.638 -0.857 1.496
C -1.519 1.548 -1.247
SMILES: c1cc2c(nc1O[C@H]1CC[C@H]3C[C@@H]3C1)N[C@H]1CC[C@H]21

26
C9H12ClN3O
H 3.488 -0.682 2.763
C -3.517 0.869 -0.885
N 0.018 0.300 -0.087
Cl -4.896 1.701 -3.055
N 2.201 -0.033 0.549
C -2.215 1.415 -2.837
C -1.107 0.655 -0.838
H -0.087 1.181 -2.650
H 2.274 0.589 3.024
H -4.476 0.786 -0.396
C -3.442 1.301 -2.202
O 1.752 0.704 -1.547
C -2.350 0.549 -0.210
N 1.713 -0.825 1.605
H 1.996 -1.048 3.652
H 1.306 -2.468 0.385
H -2.403 0.214 0.818
C 1.862 -2.242 1.292
H -0.124 -0.045 0.850
C 2.414 -0.471 2.830
H 1.460 -2.834 2.111
C -1.043 1.094 -2.162
H -2.172 1.752 -3.862
H 2.915 -2.515 1.143
C 1.327 0.344 -0.468
H 3.108 -0.292 0.177
SMILES: CN(C)NC(=O)Nc1ccc(Cl)cc1

38
C12H19FN4O2
N -0.778 1.191 0.275
H -2.532 0.631 -0.749
C 1.362 -0.400 -0.955
H -0.097 -2.293 -2.008
H 0.839 2.220 1.131
O 0.092 1.013 2.938
C 2.682 -0.133 -0.757
C -1.700 1.326 -0.837
C 0.939 -2.330 0.484
N 2.141 2.098 -4.775
H -1.251 -0.981 -1.808
H 1.327 -3.017 -0.269
C -1.764 -0.783 1.267
N -2.410 0.072 2.266
H -2.112 2.336 -0.816
H 0.510 -0.956 2.527
H -1.534 -1.739 1.738
N 3.211 0.621 -1.756
C 0.280 -1.133 -0.228
H 0.909 2.156 -0.648
H -1.237 1.185 -1.821
H -2.663 0.950 1.829
F 3.439 -0.503 0.255
O 1.057 0.207 -2.149
H 1.763 -2.045 1.130
H -3.256 -0.363 2.609
H 1.491 0.250 1.711
H -0.848 0.850 3.110
H -1.363 -2.427 -0.798
C 2.200 0.795 -2.549
C 0.475 0.015 2.027
C -0.449 -0.138 0.790
H -2.419 -0.995 0.420
C 0.246 2.220 0.224
H -0.257 3.187 0.166
C 2.177 1.514 -3.776
C -0.676 -1.731 -1.275
H 0.205 -2.871 1.079
SMILES: CN(C)[C@](CN)(CO)C(C)(C)c1oc(C#N)nc1F